Geometry, computed (gas phase, Å, at the energy minimum)

28
C11H15NO
H 1.856 -1.294 0.782
H 0.287 3.038 -2.455
H 1.219 -1.875 2.314
H -3.202 0.462 -0.407
H -0.976 -2.063 -1.799
H 4.028 -1.212 1.881
C -3.608 -0.501 -0.727
H 2.235 0.377 3.308
H -2.050 -0.996 -2.716
C -1.602 -1.174 -1.731
H -4.088 -0.374 -1.702
O -2.605 -1.493 -0.788
H -1.064 1.088 -3.165
C -0.178 0.046 -0.069
C 0.163 2.196 -1.789
H 1.263 2.166 2.128
C -0.771 0.020 -1.331
H -0.363 -0.775 0.610
C -0.596 1.098 -2.190
C 0.745 2.215 -0.532
N 3.286 -1.732 2.330
H -4.345 -0.838 -0.005
H 3.406 -2.700 2.061
C 1.987 -1.239 1.867
C 1.239 1.185 1.666
H 1.328 3.071 -0.217
C 1.807 0.172 2.334
C 0.597 1.130 0.343

Structure: COCc1cccc(/C=C\CN)c1